## Computed proton affinities of CSC(CO)CC1CCC1 (gas phase, 298.15 K, from a machine-learned potential, ±2 kJ/mol)

ion formed,atom,proton affinity (kJ/mol)
C[SH+]C(CO)CC1CCC1,S,872.5